# Calculated conformers (isolated molecules, atoms numbered as in the SMILES, hydrogens last, from a machine-learned potential, ±0.004 eV)

## CC(C)(C)C[C@@](O)(C#N)C(N)=O

conformer  shape                                                                                                                             relative energy (eV)
1          C1-C2-C5-C6 78°; C2-C5-C6-O7 -47°; C5-C6-O7-H24 -106°; C5-C6-C10-N11 -73°; C6-C10-N11-H25 -177°; hydrogen bond O7-H···O12 1.93 Å  0.000
2          C1-C2-C5-C6 -74°; C2-C5-C6-O7 54°; C5-C6-O7-H24 -132°; C5-C6-C10-N11 -57°; C6-C10-N11-H25 -171°; hydrogen bond O7-H···O12 1.92 Å  0.043
3          C1-C2-C5-C6 168°; C2-C5-C6-O7 48°; C5-C6-O7-H24 59°; C5-C6-C10-N11 141°; C6-C10-N11-H25 177°                                      0.100
4          C1-C2-C5-C6 -49°; C2-C5-C6-O7 -53°; C5-C6-O7-H24 165°; C5-C6-C10-N11 106°; C6-C10-N11-H25 -5°                                     0.152

## CC(C)(C)C[C@@](O)(C#N)CO

conformer  shape                                                                                                                            relative energy (eV)
1          C1-C2-C5-C6 -47°; C2-C5-C6-O7 -48°; C5-C6-O7-H23 -161°; C5-C6-C10-O11 175°; C6-C10-O11-H26 76°; hydrogen bond O7-H···O11 2.21 Å  0.000
2          C1-C2-C5-C6 78°; C2-C5-C6-O7 72°; C5-C6-O7-H23 -170°; C5-C6-C10-O11 -180°; C6-C10-O11-H26 73°; hydrogen bond O7-H···O11 2.25 Å   0.099
3          C1-C2-C5-C6 -165°; C2-C5-C6-O7 -48°; C5-C6-O7-H23 169°; C5-C6-C10-O11 63°; C6-C10-O11-H26 51°                                    0.114
4          C1-C2-C5-C6 -78°; C2-C5-C6-O7 172°; C5-C6-O7-H23 48°; C5-C6-C10-O11 55°; C6-C10-O11-H26 60°                                      0.135

## CC(C)[C@@](O)(C#N)CB(O)O

conformer  shape                                                                                                                           relative energy (eV)
1          C1-C2-C4-O5 179°; C2-C4-O5-H19 -176°; C2-C4-C8-B9 176°; C4-C8-B9-O10 -21°; C8-B9-O10-H22 179°; hydrogen bond O5-H···O10 1.95 Å  0.000
2          C1-C2-C4-O5 59°; C2-C4-O5-H19 176°; C2-C4-C8-B9 177°; C4-C8-B9-O10 37°; C8-B9-O10-H22 8°                                        0.074
3          C1-C2-C4-O5 -57°; C2-C4-O5-H19 -173°; C2-C4-C8-B9 -55°; C4-C8-B9-O10 131°; C8-B9-O10-H22 -1°                                    0.178
4          C1-C2-C4-O5 179°; C2-C4-O5-H19 -74°; C2-C4-C8-B9 59°; C4-C8-B9-O10 37°; C8-B9-O10-H22 179°; hydrogen bond O5-H···O10 2.02 Å     0.190
5          C1-C2-C4-O5 -60°; C2-C4-O5-H19 176°; C2-C4-C8-B9 177°; C4-C8-B9-O10 39°; C8-B9-O10-H22 9°                                       0.198

## CC(C)[C@@](O)(C#N)CBr

conformer  shape                                                     relative energy (eV)
1          C1-C2-C4-O5 -58°; C2-C4-O5-H17 -172°; C2-C4-C8-Br9 173°   0.000
2          C1-C2-C4-O5 -59°; C2-C4-O5-H17 -174°; C2-C4-C8-Br9 179°   0.036
3          C1-C2-C4-O5 -177°; C2-C4-O5-H17 -177°; C2-C4-C8-Br9 176°  0.038
4          C1-C2-C4-O5 177°; C2-C4-O5-H17 -71°; C2-C4-C8-Br9 62°     0.043
5          C1-C2-C4-O5 -59°; C2-C4-O5-H17 63°; C2-C4-C8-Br9 -57°     0.082

19
CC(C)[C@@](O)(C#N)CBr conformer 1, 0.000 eV
C -0.313 -1.888 0.584
C 0.431 -0.569 0.414
C 0.421 0.225 1.716
C -0.141 0.231 -0.773
O -0.025 -0.597 -1.905
C -1.568 0.554 -0.513
N -2.673 0.803 -0.283
C 0.640 1.529 -0.961
Br 0.100 2.452 -2.582
H 0.162 -2.476 1.368
H -0.310 -2.467 -0.336
H -1.348 -1.710 0.877
H 1.463 -0.783 0.125
H 0.786 -0.406 2.524
H -0.592 0.539 1.972
H 1.057 1.107 1.677
H -0.256 -0.074 -2.682
H 0.472 2.227 -0.149
H 1.696 1.304 -1.072

19
CC(C)[C@@](O)(C#N)CBr conformer 2, 0.036 eV
C -0.268 -1.786 0.828
C 0.418 -0.690 0.019
C 0.374 -1.024 -1.469
C -0.223 0.683 0.321
O -1.589 0.598 -0.004
C -0.051 0.966 1.770
N 0.108 1.172 2.896
C 0.464 1.789 -0.476
Br -0.348 3.516 -0.117
H 0.237 -2.735 0.656
H -0.242 -1.576 1.896
H -1.307 -1.887 0.523
H 1.460 -0.615 0.341
H 0.737 -2.040 -1.617
H -0.647 -0.971 -1.843
H 1.000 -0.365 -2.068
H -1.975 1.475 0.097
H 0.334 1.617 -1.537
H 1.515 1.875 -0.217

19
CC(C)[C@@](O)(C#N)CBr conformer 3, 0.038 eV
C 1.166 0.931 1.049
C 0.471 0.702 -0.289
C -0.666 1.696 -0.495
C -0.004 -0.758 -0.466
O -0.551 -0.847 -1.760
C 1.179 -1.650 -0.362
N 2.114 -2.326 -0.281
C -1.024 -1.152 0.597
Br -1.701 -2.944 0.288
H 1.618 1.921 1.057
H 1.954 0.201 1.232
H 0.456 0.891 1.876
H 1.199 0.845 -1.090
H -0.256 2.705 -0.529
H -1.378 1.666 0.330
H -1.197 1.508 -1.424
H -0.904 -1.737 -1.874
H -0.591 -1.158 1.591
H -1.884 -0.494 0.550

19
CC(C)[C@@](O)(C#N)CBr conformer 4, 0.043 eV
C 1.379 -1.030 -0.041
C 0.570 0.202 -0.430
C 0.317 0.238 -1.932
C -0.759 0.305 0.346
O -1.453 1.492 0.023
C -1.647 -0.811 -0.049
N -2.295 -1.726 -0.327
C -0.609 0.178 1.866
Br 0.488 1.615 2.575
H 2.264 -1.099 -0.671
H 1.716 -0.992 0.994
H 0.796 -1.941 -0.187
H 1.131 1.096 -0.146
H 1.266 0.292 -2.464
H -0.201 -0.664 -2.259
H -0.286 1.099 -2.212
H -0.959 2.218 0.419
H -0.138 -0.753 2.157
H -1.579 0.279 2.339

## CC(C)[C@@](O)(C#N)CCN

conformer  shape                                                                                                                            relative energy (eV)
1          C1-C2-C4-O5 -54°; C2-C4-O5-H18 -160°; C2-C4-C8-C9 -179°; C4-C8-C9-N10 -63°; C8-C9-N10-H23 167°; hydrogen bond O5-H···N10 1.87 Å  0.000
2          C1-C2-C4-O5 180°; C2-C4-O5-H18 176°; C2-C4-C8-C9 153°; C4-C8-C9-N10 42°; C8-C9-N10-H23 59°; hydrogen bond O5-H···N10 2.01 Å      0.127
3          C1-C2-C4-O5 66°; C2-C4-O5-H18 -150°; C2-C4-C8-C9 101°; C4-C8-C9-N10 69°; C8-C9-N10-H23 68°; hydrogen bond O5-H···N10 1.88 Å      0.170
4          C1-C2-C4-O5 59°; C2-C4-O5-H18 57°; C2-C4-C8-C9 178°; C4-C8-C9-N10 177°; C8-C9-N10-H23 -72°                                       0.258
5          C1-C2-C4-O5 67°; C2-C4-O5-H18 -175°; C2-C4-C8-C9 -57°; C4-C8-C9-N10 -175°; C8-C9-N10-H23 68°                                     0.259

## CC(C)[C@@](O)(C#N)CO

conformer  shape                                                                                                       relative energy (eV)
1          C1-C2-C4-O5 -57°; C2-C4-O5-H17 -161°; C2-C4-C8-O9 170°; C4-C8-O9-H20 78°; hydrogen bond O5-H···O9 2.15 Å    0.000
2          C1-C2-C4-O5 -58°; C2-C4-O5-H17 -165°; C2-C4-C8-O9 169°; C4-C8-O9-H20 -180°; hydrogen bond O5-H···O9 2.10 Å  0.071
3          C1-C2-C4-O5 -61°; C2-C4-O5-H17 167°; C2-C4-C8-O9 56°; C4-C8-O9-H20 53°                                      0.086
4          C1-C2-C4-O5 64°; C2-C4-O5-H17 -169°; C2-C4-C8-O9 177°; C4-C8-O9-H20 -176°; hydrogen bond O5-H···O9 2.19 Å   0.117